Conformers, calculated (isolated molecules, atoms numbered as in the SMILES, hydrogens last, ±0.1 kcal/mol):

**NC(=O)[C@H]1C[C@@H](C=O)C(=O)O1**

conformer: shape | ΔE (kcal/mol)
1: H12-N1-C2-O3 175°; N1-C2-C4-C5 -112°; C5-C6-C7-O8 -9° | 0.00
2: H12-N1-C2-O3 5°; N1-C2-C4-C5 -118°; C5-C6-C7-O8 -8° | 0.22
3: H12-N1-C2-O3 177°; N1-C2-C4-C5 -117°; C5-C6-C7-O8 -114° | 1.38

**NC(=O)[C@H]1C[C@@H](Cc2ccccc2)OC1=O**

1: H17-N1-C2-O3 -7°; N1-C2-C4-C5 -169°; C5-C6-C7-C8 -70°; C6-C7-C8-C9 -80°; hydrogen bond N1-H···O16 2.19 Å | 0.00
2: H17-N1-C2-O3 -174°; N1-C2-C4-C5 -154°; C5-C6-C7-C8 58°; C6-C7-C8-C9 -98°; hydrogen bond N1-H···O16 2.06 Å | 0.43
3: H17-N1-C2-O3 -9°; N1-C2-C4-C5 -163°; C5-C6-C7-C8 -67°; C6-C7-C8-C9 -83°; hydrogen bond N1-H···O16 2.05 Å | 1.02
4: H17-N1-C2-O3 -9°; N1-C2-C4-C5 -160°; C5-C6-C7-C8 55°; C6-C7-C8-C9 79°; hydrogen bond N1-H···O16 2.03 Å | 1.10

**NC(=O)[C@H]1C[C@@H](F)OC1=O**

1: H11-N1-C2-O3 -171°; N1-C2-C4-C5 -162°; hydrogen bond N1-H···O10 2.17 Å | 0.00
2: H11-N1-C2-O3 -165°; N1-C2-C4-C5 -164°; hydrogen bond N1-H···O10 2.08 Å | 1.25
3: H11-N1-C2-O3 0°; N1-C2-C4-C5 -57° | 3.75

**NC(=O)[C@H]1C[C@H](N)C(=O)O1**

1: H11-N1-C2-O3 6°; N1-C2-C4-C5 -123°; C5-C6-N7-H17 -61° | 0.00
2: H11-N1-C2-O3 3°; N1-C2-C4-C5 -116°; C5-C6-N7-H17 70° | 0.76
3: H11-N1-C2-O3 174°; N1-C2-C4-C5 -111°; C5-C6-N7-H17 -54° | 1.58